Relaxed molecules, calculated positions (Å). Atoms in the order of the SMILES, hydrogens last

12
C3H7ClSi
Si 0.706 -0.072 -1.576
C 0.812 -0.165 0.300
C -0.518 -0.490 0.888
C -1.413 0.383 1.345
Cl -1.140 2.089 1.360
H 0.219 -1.363 -2.101
H 2.039 0.205 -2.148
H -0.234 0.993 -1.971
H 1.540 -0.933 0.567
H 1.177 0.791 0.674
H -0.815 -1.532 0.920
H -2.373 0.097 1.742

Bonds of each atom but hydrogen, with their lengths:
Si1: C2 1.881, H6 1.476, H7 1.477, H8 1.474
C2: Si1 1.881, C3 1.490, H9 1.091, H10 1.090
C3: C2 1.490, C4 1.331, H11 1.084
C4: C3 1.331, Cl5 1.728, H12 1.077
Cl5: C4 1.728

Double bond: C3=C4

C3=C4 Z: C2 and Cl5 on the same side

SMILES: [SiH3]C/C=C\Cl


19
C6H7F3O3
O -0.067 -2.073 0.161
C -0.529 -0.872 0.663
C 0.090 0.273 -0.061
C 0.864 0.124 -1.131
C 1.445 1.267 -1.864
C 0.607 2.148 -2.688
O 1.089 2.571 -1.412
O -0.157 -0.721 2.059
C -1.051 -1.190 2.931
F -0.530 -1.167 4.140
F -2.181 -0.474 2.949
F -1.422 -2.457 2.657
H -0.572 -2.787 0.557
H -1.620 -0.814 0.619
H -0.130 1.259 0.328
H 1.095 -0.866 -1.501
H 2.487 1.167 -2.148
H -0.457 1.952 -2.728
H 1.039 2.662 -3.536

Bonds of each atom but hydrogen, with their lengths:
O1: C2 1.381, H13 0.960
C2: O1 1.381, C3 1.489, O8 1.453, H14 1.093
C3: C2 1.489, C4 1.329, H15 1.083
C4: C3 1.329, C5 1.477, H16 1.082
C5: C4 1.477, C6 1.469, O7 1.425, H17 1.085
C6: C5 1.469, O7 1.428, H18 1.083, H19 1.082
O7: C5 1.425, C6 1.428
O8: C2 1.453, C9 1.334
C9: O8 1.334, F10 1.317, F11 1.338, F12 1.348
F10: C9 1.317
F11: C9 1.338
F12: C9 1.348

Double bond: C3=C4

C2 [C@H]: H14, C3, O8 anticlockwise seen from O1
C3=C4 E: C2 and C5 on opposite sides

SMILES: O[C@H](/C=C/[C@H]1CO1)OC(F)(F)F


23
C12H9ClO
C 0.711 2.479 -3.593
C 0.396 2.992 -2.550
C -0.009 3.579 -1.276
C -0.771 2.601 -0.384
O -1.793 2.950 0.169
C -0.175 1.259 -0.212
C -0.758 0.362 0.596
C -0.295 -0.994 0.876
C 0.838 -1.552 0.269
C 1.240 -2.844 0.562
C 0.505 -3.597 1.472
Cl 1.004 -5.212 1.837
C -0.621 -3.074 2.089
C -1.013 -1.776 1.784
H 0.986 2.041 -4.520
H 0.880 3.901 -0.726
H -0.642 4.449 -1.430
H 0.732 1.043 -0.760
H -1.669 0.674 1.096
H 1.412 -0.976 -0.443
H 2.113 -3.273 0.093
H -1.180 -3.674 2.792
H -1.892 -1.360 2.259

Bonds of each atom but hydrogen, with their lengths:
C1: C2 1.204, H15 1.062
C2: C1 1.204, C3 1.460
C3: C2 1.460, C4 1.527, H16 1.094, H17 1.087
C4: C3 1.527, O5 1.213, C6 1.478
O5: C4 1.213
C6: C4 1.478, C7 1.341, H18 1.081
C7: C6 1.341, C8 1.460, H19 1.085
C8: C7 1.460, C9 1.401, C14 1.397
C9: C8 1.401, C10 1.384, H20 1.081
C10: C9 1.384, C11 1.391, H21 1.080
C11: C10 1.391, Cl12 1.729, C13 1.386
Cl12: C11 1.729
C13: C11 1.386, C14 1.390, H22 1.080
C14: C8 1.397, C13 1.390, H23 1.082

Double bonds: C4=O5, C6=C7
Triple bond: C1#C2
Aromatic bonds: C8:C9, C8:C14, C9:C10, C10:C11, C11:C13, C13:C14

C6=C7 E: C4 and C8 on opposite sides

SMILES: C#CCC(=O)/C=C/c1ccc(Cl)cc1


23
C9H11NOS
C 0.156 1.238 2.966
S 1.316 0.644 1.731
O 1.218 1.583 0.588
C 0.400 -0.907 1.246
C 1.235 -1.522 0.170
C 0.917 -1.407 -1.118
C -0.319 -0.709 -1.601
C 0.070 0.626 -2.278
C -1.097 1.278 -2.871
N -2.045 1.757 -3.327
C -1.302 -0.479 -0.492
C -0.985 -0.593 0.798
H 0.598 2.133 3.396
H 0.021 0.481 3.738
H -0.783 1.485 2.478
H 0.416 -1.508 2.159
H 2.146 -2.022 0.468
H 1.569 -1.831 -1.872
H -0.798 -1.329 -2.365
H 0.802 0.445 -3.066
H 0.516 1.282 -1.530
H -2.312 -0.213 -0.777
H -1.739 -0.431 1.556

Bonds of each atom but hydrogen, with their lengths:
C1: S2 1.795, H13 1.087, H14 1.090, H15 1.087
S2: C1 1.795, O3 1.482, C4 1.865
O3: S2 1.482
C4: S2 1.865, C5 1.494, C12 1.489, H16 1.093
C5: C4 1.494, C6 1.332, H17 1.081
C6: C5 1.332, C7 1.499, H18 1.083
C7: C6 1.499, C8 1.547, C11 1.500, H19 1.094
C8: C7 1.547, C9 1.462, H20 1.091, H21 1.090
C9: C8 1.462, N10 1.156
N10: C9 1.156
C11: C7 1.500, C12 1.333, H22 1.083
C12: C4 1.489, C11 1.333, H23 1.081

Double bonds: S2=O3, C5=C6, C11=C12
Triple bond: C9#N10

C7 [C@H]: H19, C8, C11 anticlockwise seen from C6

SMILES: C[S@](=O)[C@@H]1C=C[C@H](CC#N)C=C1